## Reaction thermochemistry, calculated (gas phase, 298.15 K, from a machine-learned potential, ±0.6 kcal/mol)

| reaction | type | heat of reaction (kcal/mol) |
| --- | --- | --- |
| CC#CC1(C)OCCO1 + C -> C#CC + CC1(C)OCCO1 | exchange of groups with methane | 1.4 |
| CC#CC1(C)OCCO1 + C -> C#CC1(C)OCCO1 + CC | exchange of groups with methane | 7.4 |
| ONC1CCCN1 + ClCl -> ONC1CC(Cl)CN1 + Cl | chlorination of a saturated carbon | -31.4 |
| ONC1CCCN1 + ClCl -> ONC1NCCC1Cl + Cl | chlorination of a saturated carbon | -30.3 |
| NCC=CC(=O)CBr + N -> NCC=CC(=O)CN + Br | exchange of bromine for amino | 2.3 |
| NCC=CC(=O)CBr + O -> NCC(O)CC(=O)CBr | addition of water to the C=C bond | -12.6 |
| C=C(C)C(C)N=[N+]=[N-] + O -> CC(N=[N+]=[N-])C(C)(C)O | addition of water to the C=C bond | -13.9 |
| C=C(C)C(C)N=[N+]=[N-] + C#C -> C=C(C)C(C)n1ccnn1 | addition of acetylene to the azide | -65.5 |
| CCCCC(C)N + C -> CC + CCCCCN | exchange of groups with methane | 5.7 |
| CCCCC(C)N + ClCl -> CCCCC(N)CCl + Cl | chlorination of a saturated carbon | -29.2 |
| CP(C)C1C=COC1 + ClCl -> CP(C)C1(Cl)C=COC1 + Cl | chlorination of a saturated carbon | -30.5 |
| CP(C)C1C=COC1 + Br -> CP(C)C1COC(Br)C1 | addition of hydrogen bromide to the C=C bond | -18.0 |
| CC(=N)N + C -> CC + N=CN | exchange of groups with methane | 7.5 |
| CC(=N)N + [H][H] -> CC(N)N | hydrogenation of the C=N bond | -11.6 |
| CCOC(=O)C(O)CN + ClCl -> CCOC(=O)C(O)C(N)Cl + Cl | chlorination of a saturated carbon | -34.6 |
| CCOC(=O)C(O)CN + O -> CCO + NCC(O)C(=O)O | hydrolysis of the C(=O)-O bond | 3.8 |